Geometry (calculated, isolated molecules, Å, at the energy minimum):

C#CC[C@@H]1COC(=O)[C@H]1N(C)C, C9H13NO2

25
C9H13NO2
H -1.873 -1.840 3.656
C -2.122 -0.379 0.234
O 0.928 -2.092 -1.063
C -0.485 -2.091 -0.780
H 0.893 2.899 -1.444
C -2.046 -0.951 1.578
C -1.943 -1.427 2.680
N 0.581 1.361 -0.084
H -0.985 -2.570 -1.617
C 0.412 -0.069 0.030
H -2.993 -0.787 -0.282
H 0.403 -0.321 1.096
H 2.555 1.535 0.712
H 1.920 1.483 -1.742
H 1.519 2.971 0.844
H -1.006 -0.172 -1.572
H 1.225 1.581 1.891
C -0.862 -0.627 -0.591
C 0.924 1.811 -1.426
H 0.193 1.449 -2.147
C 1.532 1.883 0.890
O 2.664 -0.725 -0.704
C 1.493 -0.952 -0.598
H -0.660 -2.667 0.129
H -2.269 0.699 0.313

Rotational constants (GHz): 1.240, 0.776, 0.620

C#CC[C@@H]1COC(=O)[C@@H]1OC(C)=O, C9H10O4

23
C9H10O4
H 1.625 -2.579 -0.164
C -2.370 1.828 1.935
H 0.407 1.530 -0.482
O -2.212 -2.096 -0.959
C 0.838 -0.547 -0.094
H -2.176 2.407 2.830
O -0.022 -2.337 -1.385
C -1.306 0.788 1.774
H -0.454 -1.533 1.321
O -0.418 0.551 2.550
H -2.395 2.473 1.060
H 0.070 0.477 -1.841
O -1.468 0.113 0.612
H 4.152 1.388 -2.438
H -3.338 1.337 2.008
C -1.077 -1.840 -0.703
C 0.778 0.664 -1.029
C 2.092 0.969 -1.590
H 1.524 -0.347 0.725
H 1.896 -1.661 -1.662
C 1.211 -1.828 -0.836
C -0.546 -0.941 0.407
C 3.189 1.182 -2.039

Rotational constants (GHz): 0.977, 0.654, 0.456

C#CC[C@@H]1COC(=O)[C@@H]1Oc1ccccc1, C13H12O3

28
C13H12O3
H -1.326 0.634 0.501
C 0.872 3.034 -0.162
H 1.821 2.627 -0.512
H 0.808 4.089 -0.411
H 1.609 -4.220 -0.324
H -0.708 -0.677 2.237
C -1.340 0.935 -2.501
C -0.234 -1.451 1.654
C -0.196 1.753 -2.107
C 0.493 -1.142 0.511
O -0.094 1.547 2.779
O 0.823 2.925 1.271
H 1.718 -1.861 -1.085
O 0.625 0.131 0.008
C 0.108 1.836 1.636
C -0.311 2.210 -0.659
H 0.301 -4.807 1.700
C -0.300 -2.781 2.068
H -0.129 2.625 -2.759
C 0.356 -3.781 1.366
H -1.223 2.796 -0.530
H -3.134 -0.343 -3.034
C 1.161 -2.135 -0.200
H 0.720 1.177 -2.233
C 1.092 -3.451 0.231
C -2.298 0.258 -2.777
C -0.348 1.095 0.372
H -0.863 -3.023 2.959

Rotational constants (GHz): 0.747, 0.414, 0.310

C#CC[C@@H]1COC(=O)[C@H]1Oc1ccccc1, C13H12O3

28
C13H12O3
C 3.411 0.448 -1.393
C 0.219 0.729 0.644
H -2.678 -4.391 -0.886
C 0.209 0.842 2.169
H 4.223 -0.230 -1.487
C -1.336 -3.186 0.277
H 2.661 1.975 1.219
H 1.776 3.478 1.571
H -0.918 -4.026 0.814
H -3.649 -2.443 -2.076
H 0.937 -0.051 0.364
C 1.362 2.140 -1.167
H -0.115 2.778 0.248
C -2.420 -1.015 -1.068
O 1.078 1.812 2.539
C -1.419 -0.823 -0.120
C 2.491 1.222 -1.311
H 1.691 3.157 -1.387
C 0.733 2.091 0.223
C -2.873 -2.298 -1.338
O -1.039 0.482 0.079
C 1.676 2.415 1.374
C -2.327 -3.392 -0.672
O -0.434 0.210 2.950
H 0.598 1.888 -1.904
H -2.826 -0.154 -1.579
C -0.878 -1.903 0.568
H -0.149 -1.754 1.349

Rotational constants (GHz): 0.847, 0.358, 0.302

C#CC[C@@H]1COC(=O)[C@@H]1[SiH3], C7H10O2Si

20
C7H10O2Si
H -1.526 -0.991 2.553
H -1.888 0.032 0.046
C -1.507 1.439 -1.448
C 1.623 -1.250 0.044
C 1.383 0.892 -0.720
H -2.135 3.211 -2.714
H -0.882 -0.552 -1.267
O 1.955 -0.405 -0.962
H 1.319 -0.182 1.823
H 2.134 1.516 -0.233
H 0.195 -2.672 2.681
Si -0.532 -1.765 1.782
C 0.685 -0.550 1.008
C -1.831 2.388 -2.117
H -0.021 1.514 0.812
C -1.075 0.312 -0.626
C 0.181 0.645 0.189
O 2.030 -2.375 0.101
H 1.120 1.321 -1.683
H -1.228 -2.527 0.730

Rotational constants (GHz): 1.740, 0.832, 0.626

C#CC[C@@H]1COC(=O)[C@H]1c1ccc(C)cc1, C14H14O2

30
C14H14O2
C 1.849 -0.595 -2.760
C 0.263 -0.162 0.585
C 0.378 1.474 2.359
C -1.564 -2.317 -3.164
H 2.319 0.088 -3.462
C -1.151 -1.214 -2.907
H -1.311 0.599 -1.880
H 1.057 1.066 -1.661
H 1.947 1.124 0.947
C -1.496 1.788 4.016
O 2.854 -1.014 -1.822
H 1.476 -1.471 -3.293
H -1.217 1.261 4.929
C 0.951 0.843 1.264
C -1.007 -0.518 1.032
C 2.316 -1.141 -0.581
C -0.622 0.106 -2.567
O 2.964 -1.479 0.363
H -1.554 -1.298 0.517
H -0.577 0.721 -3.467
C -0.895 1.122 2.811
H 0.929 2.250 2.876
H 0.319 -1.750 -0.835
H -2.582 1.797 3.958
C 0.833 -0.802 -0.644
C 0.758 0.046 -1.914
H -1.149 2.815 4.109
C -1.578 0.118 2.130
H -1.941 -3.281 -3.401
H -2.567 -0.173 2.461

Rotational constants (GHz): 0.849, 0.358, 0.284